Computed electron affinities of radicals (isolated molecules, 298.15 K, ±1.8 kJ/mol)

radical: anion; electron affinity (kJ/mol)
CO[SiH2]C([O])=O: CO[SiH2]C(=O)[O-]; 284.1
[CH2]C(=O)[SiH2]OC: [CH2-]C(=O)[SiH2]OC; 222.2